Bond dissociation enthalpies (computed, isolated molecules, 298.15 K, ±0.02 eV):

CC(C)COc1cccc(C=O)c1

bond	radicals formed	bond dissociation enthalpy (eV)
C-O	[CH2]C(C)C + [O]c1cccc(C=O)c1	3.042
C-C	C[CH]C + [CH2]Oc1cccc(C=O)c1	3.809
C-C	[CH3] + C[CH]COc1cccc(C=O)c1	3.896
C-H	CC(C)COc1cccc([C]=O)c1 + [H]	3.956
C-H	CC(C)[CH]Oc1cccc(C=O)c1 + [H]	4.217
C-H	C[C](C)COc1cccc(C=O)c1 + [H]	4.243
C-C	CC(C)COc1c[c]ccc1 + [CH]=O	4.320
C-H	[CH2]C(C)COc1cccc(C=O)c1 + [H]	4.422
C-O	CC(C)C[O] + O=Cc1c[c]ccc1	4.466
C-H	CC(C)COc1c[c]cc(C=O)c1 + [H]	4.898
C-H	CC(C)COc1[c]ccc(C=O)c1 + [H]	4.925
C-H	CC(C)COc1[c]c(C=O)ccc1 + [H]	4.956
C-H	CC(C)COc1cc[c]c(C=O)c1 + [H]	4.960

N#Cc1cc2cc(C(=O)CCl)ccc2o1

bond	radicals formed	bond dissociation enthalpy (eV)
C-Cl	[CH2]C(=O)c1ccc2oc(C#N)cc2c1 + [Cl]	3.276
C-C	N#Cc1cc2cc([C]=O)ccc2o1 + [CH2]Cl	3.446
C-H	N#Cc1cc2cc(C(=O)[CH]Cl)ccc2o1 + [H]	3.920
C-C	N#Cc1cc2c[c]ccc2o1 + O=[C]CCl	4.248
C-H	N#Cc1cc2cc(C(=O)CCl)[c]cc2o1 + [H]	4.892
C-H	N#Cc1cc2[c]c(C(=O)CCl)ccc2o1 + [H]	4.912
C-H	N#Cc1cc2cc(C(=O)CCl)c[c]c2o1 + [H]	5.020
C-H	N#Cc1[c]c2cc(C(=O)CCl)ccc2o1 + [H]	5.268
C-C	[C]#N + O=C(CCl)c1ccc2o[c]cc2c1	5.941

C=C(C)C(=O)C1CO1

bond	radicals formed	bond dissociation enthalpy (eV)
C-C	C=C(C)[C]=O + [CH]1CO1	3.730
C-H	[CH2]C(=C)C(=O)C1CO1 + [H]	3.897
C-C	C=[C]C + O=[C]C1CO1	4.044
C-H	C=C(C)C(=O)[C]1CO1 + [H]	4.135
C-C	C=[C]C(=O)C1CO1 + [CH3]	4.288
C-H	C=C(C)C(=O)C1[CH]O1 + [H]	4.496
C-H	[CH]=C(C)C(=O)C1CO1 + [H]	4.805

ClC1CCC1Oc1ccccc1

bond	radicals formed	bond dissociation enthalpy (eV)
C-O	ClC1[CH]CC1 + [O]c1ccccc1	3.047
C-Cl	[Cl] + [CH]1CCC1Oc1ccccc1	3.798
C-H	ClC1CC[C]1Oc1ccccc1 + [H]	4.186
C-H	Cl[C]1CCC1Oc1ccccc1 + [H]	4.285
C-H	ClC1[CH]CC1Oc1ccccc1 + [H]	4.360
C-O	[O]C1CCC1Cl + [c]1ccccc1	4.372
C-H	ClC1C[CH]C1Oc1ccccc1 + [H]	4.415
C-H	ClC1CCC1Oc1c[c]ccc1 + [H]	4.881
C-H	ClC1CCC1Oc1[c]cccc1 + [H]	4.887
C-H	ClC1CCC1Oc1cc[c]cc1 + [H]	4.928